# Heats of reaction (computed, isolated molecules, 298.15 K, ±0.6 kcal/mol)

reaction	ΔH (kcal/mol)
C#CCOOC(C)=O + ClCl -> C#CC(Cl)OOC(C)=O + Cl	-27.0
C#CCOOC(C)=O + ClCl -> C#CCOOC(=O)CCl + Cl	-21.7
C#CCOOC(C)=O + [H][H] -> C#CCO + CC(=O)O	-75.3
C#CCOOC(C)=O + C -> C#C + CCOOC(C)=O	2.2
C#CCOOC(C)=O + [H][H] -> C=CCOOC(C)=O	-43.7
CC(=O)OCOOC(C)=O + ClCl -> CC(=O)OOCOC(=O)CCl + Cl	-23.2
CC(=O)OCOOC(C)=O + ClCl -> CC(=O)OCOOC(=O)CCl + Cl	-22.0
CC(=O)OCOOC(C)=O + C -> CC + CC(=O)OOCOC=O	10.8
CC(=O)OCOOC(C)=O + [H][H] -> CC(=O)O + CC(=O)OCO	-77.3
CC(=O)OCOOC(C)=O + C -> CC + CC(=O)OCOOC=O	10.3
CC(=O)OCOOC(C)=O + O -> CC(=O)O + CC(=O)OOCO	0.2
CC(=O)OOCB(O)O + [H][H] -> CC(=O)O + OCB(O)O	-73.2
CC(=O)OOCB(O)O + ClCl -> O=C(CCl)OOCB(O)O + Cl	-21.3
CC(=O)OOCB(O)O + C -> CC + O=COOCB(O)O	16.7
CC(=O)OOCB(O)O + ClCl -> CC(=O)OOC(Cl)B(O)O + Cl	-28.7